Calculated positions (Å), relaxed molecules. Atoms in the order of the SMILES, hydrogens last

C1: at (-2.79, 2.34, 0.60)
S2: at (-1.60, 1.52, -0.46)
C3: at (-0.67, 0.62, 0.77)
Br4: at (0.25, 1.82, 2.06)
C5: at (0.33, -0.28, 0.11)
C6: at (1.28, 0.24, -0.77)
C7: at (2.18, -0.61, -1.40)
C8: at (2.15, -1.98, -1.14)
C9: at (1.21, -2.49, -0.26)
C10: at (0.30, -1.65, 0.37)
H11: at (-3.39, 1.62, 1.14)
H12: at (-2.28, 3.00, 1.30)
H13: at (-3.44, 2.93, -0.05)
H14: at (-1.35, 0.05, 1.40)
H15: at (1.31, 1.30, -0.96)
H16: at (2.91, -0.20, -2.08)
H17: at (2.86, -2.64, -1.63)
H18: at (1.18, -3.55, -0.05)
H19: at (-0.43, -2.05, 1.05)

Bonds of each atom but hydrogen, with their lengths:
C1: S2 1.79, H11 1.08, H12 1.09, H13 1.09
S2: C1 1.79, C3 1.79
C3: S2 1.79, Br4 1.99, C5 1.50, H14 1.09
Br4: C3 1.99
C5: C3 1.50, C6 1.40, C10 1.39
C6: C5 1.40, C7 1.39, H15 1.08
C7: C6 1.39, C8 1.39, H16 1.08
C8: C7 1.39, C9 1.38, H17 1.09
C9: C8 1.38, C10 1.39, H18 1.08
C10: C5 1.39, C9 1.39, H19 1.07

Aromatic bonds: C5:C6, C5:C10, C6:C7, C7:C8, C8:C9, C9:C10

C3 [C@H]: H14, Br4, C5 anticlockwise seen from S2

SMILES: CS[C@H](Br)c1ccccc1

---

O1: at (-1.05, 2.29, 0.58)
C2: at (-0.43, 1.02, 0.48)
C3: at (1.05, 1.24, 0.23)
Si4: at (1.80, 2.45, 1.45)
C5: at (-1.12, 0.23, -0.63)
O6: at (-2.53, 0.22, -0.40)
C7: at (-0.59, -1.15, -0.77)
C8: at (0.09, -1.81, -1.74)
C9: at (0.32, -3.14, -1.24)
C10: at (-0.24, -3.18, -0.01)
O11: at (-0.80, -1.97, 0.30)
H12: at (-2.00, 2.14, 0.55)
H13: at (-0.56, 0.46, 1.42)
H14: at (1.58, 0.29, 0.29)
H15: at (1.19, 1.62, -0.79)
H16: at (1.38, 2.10, 2.82)
H17: at (3.27, 2.34, 1.38)
H18: at (1.43, 3.85, 1.16)
H19: at (-0.97, 0.76, -1.57)
H20: at (-2.72, -0.49, 0.22)
H21: at (0.39, -1.41, -2.69)
H22: at (0.83, -3.94, -1.74)
H23: at (-0.33, -3.94, 0.73)

Bonds of each atom but hydrogen, with their lengths:
O1: C2 1.42, H12 0.96
C2: O1 1.42, C3 1.52, C5 1.53, H13 1.10
C3: C2 1.52, Si4 1.87, H14 1.09, H15 1.10
Si4: C3 1.87, H16 1.48, H17 1.48, H18 1.48
C5: C2 1.53, O6 1.43, C7 1.48, H19 1.09
O6: C5 1.43, H20 0.96
C7: C5 1.48, C8 1.36, O11 1.36
C8: C7 1.36, C9 1.44, H21 1.07
C9: C8 1.44, C10 1.35, H22 1.07
C10: C9 1.35, O11 1.37, H23 1.06
O11: C7 1.36, C10 1.37

Aromatic bonds: C7:C8, C7:O11, C8:C9, C9:C10, C10:O11

C2 [C@H]: H13, C3, C5 anticlockwise seen from O1
C5 [C@H]: H19, O6, C7 anticlockwise seen from C2

SMILES: O[C@H](C[SiH3])[C@H](O)c1ccco1